**Isomers, computed (isolated molecules, 298.15 K)**

C11H18ClNOS (±1 kJ/mol):

| isomer | ΔH relative to the lowest isomer listed (kJ/mol) |
| --- | --- |
| NC(=O)C[C@]12CC[C@H](Cl)[C@@H]1CCC[C@@H]2S | 10 |
| NC(=O)C[C@]12CC[C@@H](Cl)[C@H]1CCC[C@@H]2S | 7 |
| NC(=O)C[C@]12CC[C@H](Cl)[C@H]1CCC[C@@H]2S | 3 |
| NC(=O)C[C@]12CC[C@@H](Cl)[C@H]1CCC[C@H]2S | 0 |

C7H10F2O (±1.9 kJ/mol):

| isomer | ΔH relative to the lowest isomer listed (kJ/mol) |
| --- | --- |
| C=C[C@H](CC=O)CC(F)F | 14 |
| C=C(C)[C@H](C=O)CC(F)F | 0 |

C11H8F3N5O3 (±1.3 kJ/mol):

| isomer | ΔH relative to the lowest isomer listed (kJ/mol) |
| --- | --- |
| O=C(O)n1nnc(/N=C\c2ccc(C(F)F)nc2)c1[C@H](O)F | 31 |
| O=C(O)n1nnc(/N=C/c2ccc(C(F)F)nc2)c1[C@H](O)F | 0 |

C9H15NO (±2 kJ/mol):

| isomer | ΔH relative to the lowest isomer listed (kJ/mol) |
| --- | --- |
| C=C[C@H](N)C[C@H](C=C)[C@H]1CO1 | 195 |
| C=CC[C@H](C=C)OC/C=C\N | 158 |
| CC(=O)C[C@H]1N[C@@H]1C1CCC1 | 127 |
| C=C[C@H](C=O)C[C@@H](C=C)CN | 110 |
| C=C[C@H](OC(C)=N)C1CCC1 | 102 |
| C=C[C@H](N)C[C@@H](C=C)C(C)=O | 67 |
| C=CCC[C@H](C=C)NC(C)=O | 20 |
| C=C[C@H](C)C[C@@H](C=C)C(N)=O | 0 |

C8H13N3O (±0.9 kJ/mol):

| isomer | ΔH relative to the lowest isomer listed (kJ/mol) |
| --- | --- |
| C[C@H]1CC[C@H](C#N)N[C@@H]1C(N)=O | 10 |
| C[C@H]1CC[C@@H](C#N)N[C@H]1C(N)=O | 7 |
| C[C@H]1CC[C@H](C#N)N[C@H]1C(N)=O | 5 |
| C[C@H]1CC[C@@H](C#N)N[C@@H]1C(N)=O | 0 |

C11H21NS (±1 kJ/mol):

| isomer | ΔH relative to the lowest isomer listed (kJ/mol) |
| --- | --- |
| N[C@H]1CCCC[C@H]2CCSC[C@@H]2C1 | 20 |
| N[C@H]1CCCC[C@@H]2CCSC[C@H]2C1 | 5 |
| N[C@H]1CCCC[C@H]2CCSC[C@H]2C1 | 1 |
| N[C@H]1CCCC[C@@H]2CCSC[C@@H]2C1 | 0 |

C14H16 (±1 kJ/mol):

| isomer | ΔH relative to the lowest isomer listed (kJ/mol) |
| --- | --- |
| C=CC/C=C\c1cccc(CC=C)c1 | 5 |
| C=CC/C=C/c1cccc(CC=C)c1 | 0 |

C12H13ClO3 (±1.1 kJ/mol):

| isomer | ΔH relative to the lowest isomer listed (kJ/mol) |
| --- | --- |
| O=C(/C=C\[C@H](O)c1ccc(Cl)cc1)CCO | 5 |
| O=C(/C=C/[C@H](O)c1ccc(Cl)cc1)CCO | 0 |